**Proton affinities (calculated, isolated molecules, 298.15 K, machine-learned potential, ±0.4 kcal/mol)**

OC1COCO1

ion formed: atom, proton affinity (kcal/mol)
- OC1C[OH+]CO1: O, 187.7
- OC1COC[OH+]1: O, 187.3

OCC1COCO1

- OCC1C[OH+]CO1: O, 197.3
- OCC1COC[OH+]1: O, 196.4

OCCC1COCO1

- OCCC1COC[OH+]1: O, 208.0
- OCCC1C[OH+]CO1: O, 205.9

SC1COCO1

- [SH2+]C1COCO1: S, 188.6
- SC1COC[OH+]1: O, 186.1
- SC1C[OH+]CO1: O, 185.5

c1coc(C2COCO2)c1

- c1coc(C2COC[OH+]2)c1: O, 196.1
- c1coc(C2C[OH+]CO2)c1: O, 194.5

BrC1=NOCC1

- BrC1=[NH+]OCC1: N, 202.2
- BrC1=N[OH+]CC1: O, 183.5